Calculated bond dissociation enthalpies (isolated molecules, 298.15 K, ±2 kJ/mol):

N#Cc1ccc(CC(=O)CO)cc1

bond: radicals formed; bond dissociation enthalpy (kJ/mol)
C-C: [C]#N + O=C(CO)Cc1cc[c]cc1; 558.3
C-C: N#Cc1cc[c]cc1 + [CH2]C(=O)CO; 404.1
C-C: [CH2]c1ccc(C#N)cc1 + O=[C]CO; 304.1
C-C: N#Cc1ccc(C[C]=O)cc1 + [CH2]O; 345.6
C-O: [CH2]C(=O)Cc1ccc(C#N)cc1 + [OH]; 375.3
C-H: N#Cc1[c]cc(CC(=O)CO)cc1 + [H]; 479.6
C-H: N#Cc1c[c]c(CC(=O)CO)cc1 + [H]; 474.4
C-H: N#Cc1ccc([CH]C(=O)CO)cc1 + [H]; 348.3
C-H: N#Cc1ccc(CC(=O)[CH]O)cc1 + [H]; 336.3
O-H: N#Cc1ccc(CC(=O)C[O])cc1 + [H]; 447.6

NC(=O)CC(=O)CC(F)(F)F

C-N: [NH2] + O=[C]CC(=O)CC(F)(F)F; 418.0
C-C: N[C]=O + [CH2]C(=O)CC(F)(F)F; 337.7
C-C: [CH2]C(N)=O + O=[C]CC(F)(F)F; 338.5
C-C: NC(=O)C[C]=O + [CH2]C(F)(F)F; 350.2
C-C: [CH2]C(=O)CC(N)=O + F[C](F)F; 378.8
C-F: NC(=O)CC(=O)C[C](F)F + [F]; 527.9
N-H: [NH]C(=O)CC(=O)CC(F)(F)F + [H]; 474.5
C-H: NC(=O)[CH]C(=O)CC(F)(F)F + [H]; 379.4
C-H: NC(=O)CC(=O)[CH]C(F)(F)F + [H]; 410.6

NC(=O)CC(=O)CC1CCC1

C-N: [NH2] + O=[C]CC(=O)CC1CCC1; 422.4
C-C: N[C]=O + [CH2]C(=O)CC1CCC1; 345.9
C-C: [CH2]C(N)=O + O=[C]CC1CCC1; 340.7
C-C: NC(=O)C[C]=O + [CH2]C1CCC1; 355.4
C-C: [CH2]C(=O)CC(N)=O + [CH]1CCC1; 355.7
N-H: [NH]C(=O)CC(=O)CC1CCC1 + [H]; 478.3
C-H: NC(=O)[CH]C(=O)CC1CCC1 + [H]; 382.5
C-H: NC(=O)CC(=O)[CH]C1CCC1 + [H]; 378.5
C-H: NC(=O)CC(=O)C[C]1CCC1 + [H]; 405.6
C-H: NC(=O)CC(=O)CC1[CH]CC1 + [H]; 420.7
C-H: NC(=O)CC(=O)CC1C[CH]C1 + [H]; 419.4

NC(=O)CC(=O)CCc1ccccc1

C-N: [NH2] + O=[C]CC(=O)CCc1ccccc1; 424.7
C-C: N[C]=O + [CH2]C(=O)CCc1ccccc1; 348.3
C-C: [CH2]C(N)=O + O=[C]CCc1ccccc1; 343.9
C-C: NC(=O)C[C]=O + [CH2]Cc1ccccc1; 364.1
C-C: [CH2]C(=O)CC(N)=O + [CH2]c1ccccc1; 304.7
C-C: [CH2]CC(=O)CC(N)=O + [c]1ccccc1; 433.2
N-H: [NH]C(=O)CC(=O)CCc1ccccc1 + [H]; 480.6
C-H: NC(=O)[CH]C(=O)CCc1ccccc1 + [H]; 383.7
C-H: NC(=O)CC(=O)[CH]Cc1ccccc1 + [H]; 384.6
C-H: NC(=O)CC(=O)C[CH]c1ccccc1 + [H]; 372.0
C-H: NC(=O)CC(=O)CCc1[c]cccc1 + [H]; 473.4
C-H: NC(=O)CC(=O)CCc1c[c]ccc1 + [H]; 470.8
C-H: NC(=O)CC(=O)CCc1cc[c]cc1 + [H]; 472.1